## Geometry (calculated, isolated molecules, Å, at the energy minimum)

### C[C@H]1CO[C@H](C#N)C[C@@]1(CN)B(O)O, C8H15BN2O3

Rotational constants (GHz): 0.955, 0.533, 0.461

29
C[C@H]1CO[C@H](C#N)C[C@@]1(CN)B(O)O C8H15BN2O3
C -1.7892 -1.3556 -1.2123
C -0.3378 -0.9887 -0.9236
C 0.2364 -0.2634 -2.1317
O 1.6282 -0.0179 -2.0125
C 1.8849 0.8122 -0.8987
C 3.3347 1.0478 -0.8530
N 4.4705 1.2408 -0.7627
C 1.4086 0.1749 0.4030
C -0.0911 -0.1657 0.3615
C -0.4159 -1.0193 1.5954
N -0.2260 -0.2257 2.8115
B -0.9914 1.1413 0.5147
O -2.3406 0.9754 0.6567
O -0.3869 2.3685 0.4896
H -2.2628 -1.8503 -0.3674
H -1.8337 -2.0351 -2.0636
H -2.3837 -0.4741 -1.4482
H 0.2376 -1.9160 -0.8153
H -0.2942 0.6876 -2.2854
H 0.1204 -0.8656 -3.0309
H 1.3917 1.7807 -1.0322
H 1.9856 -0.7428 0.5539
H 1.6333 0.8603 1.2208
H -1.4623 -1.3165 1.5646
H 0.1928 -1.9324 1.5679
H -0.6612 -0.6784 3.6028
H 0.7560 -0.1358 3.0338
H -2.8354 1.7797 0.8164
H -0.9685 3.1141 0.6448

### C[C@H]1CO[C@@H](C#N)C[C@]1(CN)B(O)O, C8H15BN2O3

Rotational constants (GHz): 1.031, 0.519, 0.454

29
C[C@H]1CO[C@@H](C#N)C[C@]1(CN)B(O)O C8H15BN2O3
C 1.3628 -1.1105 -1.3901
C 1.1410 -0.1363 -0.2331
C 1.3977 1.2872 -0.7150
O 0.4531 1.6745 -1.7037
C -0.8459 1.7377 -1.1453
C -1.7550 2.1754 -2.2132
N -2.5077 2.4929 -3.0308
C -1.2943 0.3841 -0.5932
C -0.2785 -0.2013 0.4013
C -0.6917 -1.6598 0.6680
N 0.2647 -2.3449 1.5517
B -0.2693 0.5776 1.8023
O 0.2029 -0.0009 2.9314
O -0.7542 1.8551 1.8730
H 0.6778 -0.9115 -2.2120
H 1.2395 -2.1516 -1.0936
H 2.3763 -0.9982 -1.7754
H 1.8819 -0.3442 0.5461
H 2.3712 1.3637 -1.1952
H 1.3634 1.9943 0.1214
H -0.8714 2.4852 -0.3484
H -1.4266 -0.2961 -1.4385
H -2.2698 0.5081 -0.1196
H -1.6609 -1.6678 1.1705
H -0.8247 -2.1809 -0.2851
H -0.1148 -3.2299 1.8598
H 1.1191 -2.5541 1.0516
H 0.4186 -0.9365 2.7423
H -0.7054 2.1886 2.7730